## Bond strengths of COCC(O)C(=O)CF (calculated, gas phase, 298.15 K, ±0.5 kcal/mol)

bond: radicals formed | bond dissociation enthalpy (kcal/mol)
C-C: [CH2]OC + O=C([CH]O)CF | 67.0
C-H: COC[C](O)C(=O)CF + hydrogen atom, [H] | 80.6
C-C: COC[CH]O + O=[C]CF | 80.6
C-O: methyl radical, [CH3] + [O]CC(O)C(=O)CF | 84.2
C-C: COCC(O)[C]=O + [CH2]F | 84.2
C-O: methoxy radical, C[O] + [CH2]C(O)C(=O)CF | 85.6
C-O: COC[CH]C(=O)CF + hydroxyl radical, [OH] | 87.9
C-H: COCC(O)C(=O)[CH]F + hydrogen atom, [H] | 90.9
C-H: CO[CH]C(O)C(=O)CF + hydrogen atom, [H] | 95.5
C-H: [CH2]OCC(O)C(=O)CF + hydrogen atom, [H] | 96.2
C-F: [CH2]C(=O)C(O)COC + fluorine atom, [F] | 102.5
O-H: COCC([O])C(=O)CF + hydrogen atom, [H] | 109.0